Computed reaction thermochemistry (isolated molecules, 298.15 K, ±3 kJ/mol)

reaction: type | ΔH (kJ/mol)
CC(=O)ON=Cc1cccs1 + ClCl → CC(=O)ON=Cc1ccc(Cl)s1 + Cl: chlorination of the aromatic ring | -105
CC(=O)ON=Cc1cccs1 + O[N+](=O)[O-] → CC(=O)ON=Cc1ccc([N+](=O)[O-])s1 + O: nitration of the aromatic ring with nitric acid | -104
CC(C)C=NOC(=O)CC(=O)O + ClCl → CC(C=NOC(=O)CC(=O)O)CCl + Cl: chlorination of a saturated carbon | -119
CC(C)C=NOC(=O)CC(=O)O + CN → CNC(=O)CC(=O)ON=CC(C)C + O: condensation of the acid with methylamine | -39
CC(C)C=NOC(=O)CCC(=O)O + CN → CNC(=O)CCC(=O)ON=CC(C)C + O: condensation of the acid with methylamine | -31
CC(C)C=NOC(=O)CCC(=O)O + CO → COC(=O)CCC(=O)ON=CC(C)C + O: esterification with methanol | -20
CC(C)CC(=O)ON=COc1ccccc1 + [H][H] → CC(C)CC(=O)ONCOc1ccccc1: hydrogenation of the C=N bond | -86
CC(C)CC(=O)ON=COc1ccccc1 + C → CCC + CCC(=O)ON=COc1ccccc1: exchange of groups with methane | 23